## Calculated enthalpies of homolysis (gas phase, 298.15 K, machine-learned potential, ±0.5 kcal/mol)

### NS(=O)(=O)C(=CNC(=O)Nc1cnccn1)c1c[nH]nn1

bond	radicals formed	enthalpy of homolysis (kcal/mol)
C-C	NS(=O)(=O)[C]=CNC(=O)Nc1cnccn1 + [c]1c[nH]nn1	130.9
C-H	NS(=O)(=O)C(=CNC(=O)Nc1cnccn1)c1[c][nH]nn1 + [H]	122.8
C-H	NS(=O)(=O)C(=[C]NC(=O)Nc1cnccn1)c1c[nH]nn1 + [H]	115.0
C-N	[CH]=C(c1c[nH]nn1)S(N)(=O)=O + [NH]C(=O)Nc1cnccn1	114.9
C-H	NS(=O)(=O)C(=CNC(=O)Nc1cn[c]cn1)c1c[nH]nn1 + [H]	109.1
C-N	[NH]C(=O)NC=C(c1c[nH]nn1)S(N)(=O)=O + [c]1cnccn1	108.4
C-H	NS(=O)(=O)C(=CNC(=O)Nc1cnc[c]n1)c1c[nH]nn1 + [H]	108.4
C-H	NS(=O)(=O)C(=CNC(=O)Nc1[c]nccn1)c1c[nH]nn1 + [H]	106.1
N-H	[NH]S(=O)(=O)C(=CNC(=O)Nc1cnccn1)c1c[nH]nn1 + [H]	105.9
N-H	NS(=O)(=O)C(=CNC(=O)[N]c1cnccn1)c1c[nH]nn1 + [H]	102.6
N-H	NS(=O)(=O)C(=C[N]C(=O)Nc1cnccn1)c1c[nH]nn1 + [H]	99.6
N-H	NS(=O)(=O)C(=CNC(=O)Nc1cnccn1)C1=C[N]N=N1 + [H]	97.8
C-N	NS(=O)(=O)C(=CN[C]=O)c1c[nH]nn1 + [NH]c1cnccn1	88.9
C-S	N[S](=O)=O + O=C(NC=[C]c1c[nH]nn1)Nc1cnccn1	88.0
C-N	[NH]C=C(c1c[nH]nn1)S(N)(=O)=O + O=[C]Nc1cnccn1	84.7
N-S	[NH2] + O=C(NC=C(c1c[nH]nn1)[S](=O)=O)Nc1cnccn1	76.3

### C=CC1CO1

bond	radicals formed	enthalpy of homolysis (kcal/mol)
C-H	[CH]=CC1CO1 + [H]	112.2
C-H	C=[C]C1CO1 + [H]	109.5
C-C	[CH]=C + [CH]1CO1	107.4
C-H	C=CC1[CH]O1 + [H]	103.2
C-H	C=C[C]1CO1 + [H]	93.5

### CCc1cccc(NCC=O)c1

bond	radicals formed	enthalpy of homolysis (kcal/mol)
C-H	CCc1[c]ccc(NCC=O)c1 + [H]	113.6
C-H	CCc1cc[c]c(NCC=O)c1 + [H]	112.9
C-H	CCc1[c]c(NCC=O)ccc1 + [H]	112.5
C-H	CCc1c[c]cc(NCC=O)c1 + [H]	112.2
C-C	[CH2]C + O=CCNc1c[c]ccc1	101.9
C-H	[CH2]Cc1cccc(NCC=O)c1 + [H]	101.7
C-N	CCc1c[c]ccc1 + [NH]CC=O	101.1
C-H	CCc1cccc(NC[C]=O)c1 + [H]	91.2
N-H	CCc1cccc([N]CC=O)c1 + [H]	90.5
C-H	C[CH]c1cccc(NCC=O)c1 + [H]	87.9
C-C	[CH3] + [CH2]c1cccc(NCC=O)c1	77.4
C-C	[CH2]Nc1cccc(CC)c1 + [CH]=O	75.1
C-H	CCc1cccc(N[CH]C=O)c1 + [H]	73.7
C-N	CCc1cccc([NH])c1 + [CH2]C=O	66.5

### CC(=O)NCC=C=O

bond	radicals formed	enthalpy of homolysis (kcal/mol)
N-H	CC(=O)[N]CC=C=O + [H]	108.1
C-H	CC(=O)NC[C]=C=O + [H]	101.9
C-H	[CH2]C(=O)NCC=C=O + [H]	98.4
C-N	C[C]=O + [NH]CC=C=O	97.1
C-C	[CH3] + O=[C]NCC=C=O	88.8
C-H	CC(=O)N[CH]C=C=O + [H]	87.5
C-C	[CH2]NC(C)=O + [CH]=C=O	85.9
C-N	CC([NH])=O + [CH2]C=C=O	84.4

### CCCNC(=O)C(N)CN

bond	radicals formed	enthalpy of homolysis (kcal/mol)
N-H	CCC[N]C(=O)C(N)CN + [H]	110.9
N-H	CCCNC(=O)C([NH])CN + [H]	101.9
C-H	[CH2]CCNC(=O)C(N)CN + [H]	101.7
N-H	CCCNC(=O)C(N)C[NH] + [H]	101.3
C-N	[CH2]CC + [NH]C(=O)C(N)CN	100.3
C-N	CCC[NH] + NCC(N)[C]=O	99.9
C-H	C[CH]CNC(=O)C(N)CN + [H]	99.2
C-H	CC[CH]NC(=O)C(N)CN + [H]	93.0
C-H	CCCNC(=O)C(N)[CH]N + [H]	92.9
C-C	[CH3] + [CH2]CNC(=O)C(N)CN	90.6
C-N	[CH2]C(N)C(=O)NCCC + [NH2]	89.4
C-H	CCCNC(=O)[C](N)CN + [H]	87.2
C-N	CCCNC(=O)[CH]CN + [NH2]	85.7
C-C	CCCN[C]=O + N[CH]CN	83.9
C-C	[CH2]C + [CH2]NC(=O)C(N)CN	82.3
C-C	CCCNC(=O)[CH]N + [CH2]N	74.4

### CS(=O)(=O)C1C=CC1

bond	radicals formed	enthalpy of homolysis (kcal/mol)
C-H	CS(=O)(=O)C1[C]=CC1 + [H]	113.1
C-H	CS(=O)(=O)C1C=[C]C1 + [H]	112.7
C-H	[CH2]S(=O)(=O)C1C=CC1 + [H]	104.1
C-H	CS(=O)(=O)[C]1C=CC1 + [H]	92.3
C-H	CS(=O)(=O)C1[CH]C=C1 + [H]	90.9
C-S	[CH3] + O=[S](=O)C1C=CC1	71.5
C-S	C[S](=O)=O + [CH]1C=CC1	63.4